Bond dissociation enthalpies of CC(N)(O)c1ccc(C#N)cc1 (calculated, gas phase, 298.15 K, machine-learned potential, ±2 kJ/mol)

| bond | radicals formed | bond dissociation enthalpy (kJ/mol) |
| --- | --- | --- |
| C-C | methyl radical ([CH3]) + N#Cc1ccc([C](N)O)cc1 | 302 |
| C-N | C[C](O)c1ccc(C#N)cc1 + amino radical ([NH2]) | 316 |
| C-O | C[C](N)c1ccc(C#N)cc1 + hydroxyl radical ([OH]) | 340 |
| C-C | C[C](N)O + N#Cc1cc[c]cc1 | 414 |
| C-C | CC(N)(O)c1cc[c]cc1 + [C]#N | 561 |
| C-H | [CH2]C(N)(O)c1ccc(C#N)cc1 + hydrogen atom ([H]) | 430 |
| N-H | CC([NH])(O)c1ccc(C#N)cc1 + hydrogen atom ([H]) | 432 |
| O-H | CC(N)([O])c1ccc(C#N)cc1 + hydrogen atom ([H]) | 442 |
| C-H | CC(N)(O)c1[c]cc(C#N)cc1 + hydrogen atom ([H]) | 475 |
| C-H | CC(N)(O)c1c[c]c(C#N)cc1 + hydrogen atom ([H]) | 478 |